# Reaction thermochemistry (computed, gas phase, 298.15 K, ±0.03 eV)

{"reaction": "O=Cc1cccnc1O + methane (C) = formaldehyde (C=O) + Cc1cccnc1O", "heat_of_reaction_ev": 0.534}
{"reaction": "O=Cc1cccnc1S + methanol (CO) = COC(O)c1cccnc1S", "heat_of_reaction_ev": -0.391}
{"reaction": "O=Cc1ncccc1Cc1ccccc1 + water (O) = OC(O)c1ncccc1Cc1ccccc1", "heat_of_reaction_ev": -0.315}
{"reaction": "O=[N+]([O-])c1cccnc1C(F)(F)F + nitric acid (O[N+](=O)[O-]) = O=[N+]([O-])c1ccc([N+](=O)[O-])c(C(F)(F)F)n1 + water (O)", "heat_of_reaction_ev": -1.047}
{"reaction": "O=[N+]([O-])c1cccnc1C1CC1 + chlorine (ClCl) = O=[N+]([O-])c1cccnc1C1(Cl)CC1 + hydrogen chloride (Cl)", "heat_of_reaction_ev": -1.068}
{"reaction": "O=[N+]([O-])c1cccnc1Cc1ccccc1 + chlorine (ClCl) = O=[N+]([O-])c1c(Cl)ccnc1Cc1ccccc1 + hydrogen chloride (Cl)", "heat_of_reaction_ev": -1.083}